Calculated conformers (isolated molecules, atoms numbered as in the SMILES, hydrogens last, from a machine-learned potential, ±0.004 eV)

OCC[C@H]1CCC=C1Br

| conformer | shape | relative energy (eV) |
| --- | --- | --- |
| 1 | H10-O1-C2-C3 64°; O1-C2-C3-C4 58°; C2-C3-C4-C5 62° | 0.000 |
| 2 | H10-O1-C2-C3 178°; O1-C2-C3-C4 59°; C2-C3-C4-C5 61° | 0.003 |
| 3 | H10-O1-C2-C3 179°; O1-C2-C3-C4 67°; C2-C3-C4-C5 -67° | 0.009 |
| 4 | H10-O1-C2-C3 84°; O1-C2-C3-C4 -55°; C2-C3-C4-C5 -172° | 0.013 |
| 5 | H10-O1-C2-C3 59°; O1-C2-C3-C4 176°; C2-C3-C4-C5 63° | 0.033 |

OCC[C@H]1CCC=C1[C@H]1CO1

| conformer | shape | relative energy (eV) |
| --- | --- | --- |
| 1 | H12-O1-C2-C3 -44°; O1-C2-C3-C4 -50°; C2-C3-C4-C5 -46°; C7-C8-C9-C10 42°; hydrogen bond O1-H···O11 1.92 Å | 0.000 |
| 2 | H12-O1-C2-C3 54°; O1-C2-C3-C4 58°; C2-C3-C4-C5 150°; C7-C8-C9-C10 44°; hydrogen bond O1-H···O11 2.08 Å | 0.028 |
| 3 | H12-O1-C2-C3 66°; O1-C2-C3-C4 -74°; C2-C3-C4-C5 -59°; C7-C8-C9-C10 -70° | 0.039 |
| 4 | H12-O1-C2-C3 -178°; O1-C2-C3-C4 -59°; C2-C3-C4-C5 167°; C7-C8-C9-C10 39° | 0.081 |
| 5 | H12-O1-C2-C3 -67°; O1-C2-C3-C4 63°; C2-C3-C4-C5 61°; C7-C8-C9-C10 35° | 0.095 |

OCC[C@H]1CCC=C1CCl

| conformer | shape | relative energy (eV) |
| --- | --- | --- |
| 1 | H11-O1-C2-C3 60°; O1-C2-C3-C4 58°; C2-C3-C4-C5 61°; C7-C8-C9-Cl10 -118° | 0.000 |
| 2 | H11-O1-C2-C3 -62°; O1-C2-C3-C4 -180°; C2-C3-C4-C5 63°; C7-C8-C9-Cl10 -118° | 0.010 |
| 3 | H11-O1-C2-C3 180°; O1-C2-C3-C4 60°; C2-C3-C4-C5 60°; C7-C8-C9-Cl10 -116° | 0.015 |
| 4 | H11-O1-C2-C3 179°; O1-C2-C3-C4 180°; C2-C3-C4-C5 64°; C7-C8-C9-Cl10 -117° | 0.016 |
| 5 | H11-O1-C2-C3 66°; O1-C2-C3-C4 -60°; C2-C3-C4-C5 -53°; C7-C8-C9-Cl10 -116° | 0.018 |

OCC[C@H]1CCC=C1OC(F)(F)F

| conformer | shape | relative energy (eV) |
| --- | --- | --- |
| 1 | H14-O1-C2-C3 66°; O1-C2-C3-C4 59°; C2-C3-C4-C5 64°; C7-C8-O9-C10 0°; C8-O9-C10-F11 -180° | 0.000 |
| 2 | H14-O1-C2-C3 179°; O1-C2-C3-C4 66°; C2-C3-C4-C5 -67°; C7-C8-O9-C10 4°; C8-O9-C10-F11 -62° | 0.016 |
| 3 | H14-O1-C2-C3 179°; O1-C2-C3-C4 62°; C2-C3-C4-C5 73°; C7-C8-O9-C10 3°; C8-O9-C10-F11 179° | 0.019 |
| 4 | H14-O1-C2-C3 -178°; O1-C2-C3-C4 -65°; C2-C3-C4-C5 75°; C7-C8-O9-C10 1°; C8-O9-C10-F11 179° | 0.021 |
| 5 | H14-O1-C2-C3 -73°; O1-C2-C3-C4 63°; C2-C3-C4-C5 61°; C7-C8-O9-C10 0°; C8-O9-C10-F11 -61° | 0.038 |

OCC[C@H]1CCC=C1c1ccco1

| conformer | shape | relative energy (eV) |
| --- | --- | --- |
| 1 | H14-O1-C2-C3 -178°; O1-C2-C3-C4 66°; C2-C3-C4-C5 80°; C7-C8-C9-C10 -178° | 0.000 |
| 2 | H14-O1-C2-C3 -65°; O1-C2-C3-C4 -59°; C2-C3-C4-C5 179°; C7-C8-C9-C10 -175° | 0.014 |
| 3 | H14-O1-C2-C3 179°; O1-C2-C3-C4 71°; C2-C3-C4-C5 -64°; C7-C8-C9-C10 -174° | 0.046 |
| 4 | H14-O1-C2-C3 -180°; O1-C2-C3-C4 -63°; C2-C3-C4-C5 85°; C7-C8-C9-C10 -177° | 0.048 |
| 5 | H14-O1-C2-C3 66°; O1-C2-C3-C4 71°; C2-C3-C4-C5 -60°; C7-C8-C9-C10 -176° | 0.059 |

S[C@H]1CCC=C1C1CC1

| conformer | shape | relative energy (eV) |
| --- | --- | --- |
| 1 | H10-S1-C2-C3 -166°; C5-C6-C7-C8 9° | 0.000 |
| 2 | H10-S1-C2-C3 63°; C5-C6-C7-C8 19° | 0.037 |
| 3 | H10-S1-C2-C3 68°; C5-C6-C7-C8 -88° | 0.049 |
| 4 | H10-S1-C2-C3 174°; C5-C6-C7-C8 -171° | 0.091 |